**Bond strengths (computed, gas phase, 298.15 K, ±0.02 eV)**

**C#CCNC(=O)OCCN**

{"bond": "C-C", "radicals_formed": "[C]#C + [CH2]NC(=O)OCCN", "bond_dissociation_enthalpy_ev": 5.038}
{"bond": "C-N", "radicals_formed": "C#C[CH2] + [NH]C(=O)OCCN", "bond_dissociation_enthalpy_ev": 3.565}
{"bond": "C-N", "radicals_formed": "C#CC[NH] + NCCO[C]=O", "bond_dissociation_enthalpy_ev": 4.369}
{"bond": "C-O", "radicals_formed": "C#CCN[C]=O + NCC[O]", "bond_dissociation_enthalpy_ev": 4.295}
{"bond": "C-O", "radicals_formed": "C#CCNC([O])=O + [CH2]CN", "bond_dissociation_enthalpy_ev": 3.938}
{"bond": "C-C", "radicals_formed": "C#CCNC(=O)O[CH2] + [CH2]N", "bond_dissociation_enthalpy_ev": 3.589}
{"bond": "C-N", "radicals_formed": "C#CCNC(=O)OC[CH2] + amino radical ([NH2])", "bond_dissociation_enthalpy_ev": 3.771}
{"bond": "C-H", "radicals_formed": "[C]#CCNC(=O)OCCN + hydrogen atom ([H])", "bond_dissociation_enthalpy_ev": 5.782}
{"bond": "C-H", "radicals_formed": "C#C[CH]NC(=O)OCCN + hydrogen atom ([H])", "bond_dissociation_enthalpy_ev": 3.557}
{"bond": "N-H", "radicals_formed": "C#CC[N]C(=O)OCCN + hydrogen atom ([H])", "bond_dissociation_enthalpy_ev": 4.688}
{"bond": "C-H", "radicals_formed": "C#CCNC(=O)O[CH]CN + hydrogen atom ([H])", "bond_dissociation_enthalpy_ev": 4.253}
{"bond": "C-H", "radicals_formed": "C#CCNC(=O)OC[CH]N + hydrogen atom ([H])", "bond_dissociation_enthalpy_ev": 3.967}
{"bond": "N-H", "radicals_formed": "C#CCNC(=O)OCC[NH] + hydrogen atom ([H])", "bond_dissociation_enthalpy_ev": 4.357}

**C#CCNC(=O)OCCl**

{"bond": "C-C", "radicals_formed": "[C]#C + [CH2]NC(=O)OCCl", "bond_dissociation_enthalpy_ev": 5.103}
{"bond": "C-N", "radicals_formed": "C#C[CH2] + [NH]C(=O)OCCl", "bond_dissociation_enthalpy_ev": 3.624}
{"bond": "C-N", "radicals_formed": "C#CC[NH] + O=[C]OCCl", "bond_dissociation_enthalpy_ev": 4.453}
{"bond": "C-O", "radicals_formed": "C#CCN[C]=O + [O]CCl", "bond_dissociation_enthalpy_ev": 4.174}
{"bond": "C-O", "radicals_formed": "C#CCNC([O])=O + [CH2]Cl", "bond_dissociation_enthalpy_ev": 3.785}
{"bond": "C-Cl", "radicals_formed": "C#CCNC(=O)O[CH2] + chlorine atom ([Cl])", "bond_dissociation_enthalpy_ev": 3.597}
{"bond": "C-H", "radicals_formed": "[C]#CCNC(=O)OCCl + hydrogen atom ([H])", "bond_dissociation_enthalpy_ev": 5.787}
{"bond": "C-H", "radicals_formed": "C#C[CH]NC(=O)OCCl + hydrogen atom ([H])", "bond_dissociation_enthalpy_ev": 3.580}
{"bond": "N-H", "radicals_formed": "C#CC[N]C(=O)OCCl + hydrogen atom ([H])", "bond_dissociation_enthalpy_ev": 4.750}
{"bond": "C-H", "radicals_formed": "C#CCNC(=O)O[CH]Cl + hydrogen atom ([H])", "bond_dissociation_enthalpy_ev": 4.280}

**C#CCNC(=O)OCN(C)C**

{"bond": "C-C", "radicals_formed": "[C]#C + [CH2]NC(=O)OCN(C)C", "bond_dissociation_enthalpy_ev": 5.072}
{"bond": "C-N", "radicals_formed": "C#C[CH2] + CN(C)COC([NH])=O", "bond_dissociation_enthalpy_ev": 3.564}
{"bond": "C-N", "radicals_formed": "C#CC[NH] + CN(C)CO[C]=O", "bond_dissociation_enthalpy_ev": 4.321}
{"bond": "C-O", "radicals_formed": "C#CCN[C]=O + CN(C)C[O]", "bond_dissociation_enthalpy_ev": 4.318}
{"bond": "C-O", "radicals_formed": "C#CCNC([O])=O + [CH2]N(C)C", "bond_dissociation_enthalpy_ev": 3.753}
{"bond": "C-N", "radicals_formed": "C#CCNC(=O)O[CH2] + C[N]C", "bond_dissociation_enthalpy_ev": 3.650}
{"bond": "C-N", "radicals_formed": "C#CCNC(=O)OC[N]C + methyl radical ([CH3])", "bond_dissociation_enthalpy_ev": 3.583}
{"bond": "C-H", "radicals_formed": "[C]#CCNC(=O)OCN(C)C + hydrogen atom ([H])", "bond_dissociation_enthalpy_ev": 5.776}
{"bond": "C-H", "radicals_formed": "C#C[CH]NC(=O)OCN(C)C + hydrogen atom ([H])", "bond_dissociation_enthalpy_ev": 3.553}
{"bond": "N-H", "radicals_formed": "C#CC[N]C(=O)OCN(C)C + hydrogen atom ([H])", "bond_dissociation_enthalpy_ev": 4.699}
{"bond": "C-H", "radicals_formed": "C#CCNC(=O)O[CH]N(C)C + hydrogen atom ([H])", "bond_dissociation_enthalpy_ev": 4.206}
{"bond": "C-H", "radicals_formed": "C#CCNC(=O)OCN([CH2])C + hydrogen atom ([H])", "bond_dissociation_enthalpy_ev": 4.182}

**C#CCNC(=O)OCO**

{"bond": "C-C", "radicals_formed": "[C]#C + [CH2]NC(=O)OCO", "bond_dissociation_enthalpy_ev": 5.042}
{"bond": "C-N", "radicals_formed": "C#C[CH2] + [NH]C(=O)OCO", "bond_dissociation_enthalpy_ev": 3.624}
{"bond": "C-N", "radicals_formed": "C#CC[NH] + O=[C]OCO", "bond_dissociation_enthalpy_ev": 4.466}
{"bond": "C-O", "radicals_formed": "C#CCN[C]=O + [O]CO", "bond_dissociation_enthalpy_ev": 4.300}
{"bond": "C-O", "radicals_formed": "C#CCNC([O])=O + [CH2]O", "bond_dissociation_enthalpy_ev": 4.093}
{"bond": "C-O", "radicals_formed": "C#CCNC(=O)O[CH2] + hydroxyl radical ([OH])", "bond_dissociation_enthalpy_ev": 4.399}
{"bond": "C-H", "radicals_formed": "[C]#CCNC(=O)OCO + hydrogen atom ([H])", "bond_dissociation_enthalpy_ev": 5.786}
{"bond": "C-H", "radicals_formed": "C#C[CH]NC(=O)OCO + hydrogen atom ([H])", "bond_dissociation_enthalpy_ev": 3.573}
{"bond": "N-H", "radicals_formed": "C#CC[N]C(=O)OCO + hydrogen atom ([H])", "bond_dissociation_enthalpy_ev": 4.757}
{"bond": "C-H", "radicals_formed": "C#CCNC(=O)O[CH]O + hydrogen atom ([H])", "bond_dissociation_enthalpy_ev": 4.257}
{"bond": "O-H", "radicals_formed": "C#CCNC(=O)OC[O] + hydrogen atom ([H])", "bond_dissociation_enthalpy_ev": 4.666}